Calculated effects of one substituent (gas phase, 298.15 K, ±2 kJ/mol)

Bond dissociation enthalpy

substituent	molecule	product	bond dissociation enthalpy (kJ/mol)
carboxymethyl	O=C(O)Cc1ccon1	O=C(O)Cc1[c]con1 + [H]	510.4
hydroxy	Oc1ccon1	Oc1[c]con1 + [H]	512.5
bromo	Brc1ccon1	Brc1[c]con1 + [H]	513.5
cyano	N#Cc1ccon1	N#Cc1[c]con1 + [H]	515.2
carboxy	O=C(O)c1ccon1	O=C(O)c1[c]con1 + [H]	516.2

substituent	molecule	product	bond dissociation enthalpy (kJ/mol)
dihydroxyboryl	O=C(COC(F)(F)F)OC(=O)CB(O)O	O=[C]OC(=O)CB(O)O + [CH2]OC(F)(F)F	355.6
H	CC(=O)OC(=O)COC(F)(F)F	CC(=O)O[C]=O + [CH2]OC(F)(F)F	361.1
cyclobutyl	O=C(COC(F)(F)F)OC(=O)CC1CCC1	O=[C]OC(=O)CC1CCC1 + [CH2]OC(F)(F)F	362.3
carbamoyl	NC(=O)CC(=O)OC(=O)COC(F)(F)F	NC(=O)CC(=O)O[C]=O + [CH2]OC(F)(F)F	362.6
dimethylamino	CN(C)CC(=O)OC(=O)COC(F)(F)F	CN(C)CC(=O)O[C]=O + [CH2]OC(F)(F)F	366.8

Deprotonation enthalpy

substituent	molecule	product	deprotonation enthalpy (kJ/mol)
cyano	CS(=O)(=O)CNCC#N	CS(=O)(=O)[CH-]NCC#N	1495.9
hydroxy	CS(=O)(=O)CNCO	CS(=O)(=O)[CH-]NCO	1511.5
methylthio	CSCNCS(C)(=O)=O	CSCN[CH-]S(C)(=O)=O	1525.1
acetyl	CC(=O)CNCS(C)(=O)=O	CC(=O)CN[CH-]S(C)(=O)=O	1534.6
tert-butyl	CC(C)(C)CNCS(C)(=O)=O	CC(C)(C)CN[CH-]S(C)(=O)=O	1542.0